Heats of reaction (calculated, gas phase, 298.15 K, from a machine-learned potential, ±0.6 kcal/mol):

reaction	type	ΔH (kcal/mol)
CC(C)C(C)Cl + chlorine (ClCl) → CC(C)C(Cl)CCl + hydrogen chloride (Cl)	chlorination of a saturated carbon	-27.8
CC(=O)OC[N+](=O)[O-] + methane (C) → ethane (CC) + O=COC[N+](=O)[O-]	exchange of groups with methane	11.4
C=CCCC(=N)C(C)C + chlorine (ClCl) → C=CCCC(=N)C(C)(C)Cl + hydrogen chloride (Cl)	chlorination of a saturated carbon	-32.0
O=CC1CCCC(O)N1 + hydrogen peroxide (OO) → O=C(O)C1CCCC(O)N1 + water (O)	oxidation of the C(=O)-H group with hydrogen peroxide	-88.0
CCSCC(F)(F)F + chlorine (ClCl) → CCSC(Cl)C(F)(F)F + hydrogen chloride (Cl)	chlorination of a saturated carbon	-23.8
C=CCN=CCC=O + methane (C) → propene (C=CC) + CN=CCC=O	exchange of groups with methane	3.0
CN(C)CC(=N)S(C)=O + chlorine (ClCl) → CN(CCl)CC(=N)S(C)=O + hydrogen chloride (Cl)	chlorination of a saturated carbon	-30.7
COc1cc(Cl)on1 + chlorine (ClCl) → ClCOc1cc(Cl)on1 + hydrogen chloride (Cl)	chlorination of a saturated carbon	-27.7